**Effects of one substituent, computed (gas phase, 298.15 K, ±0.5 kcal/mol)**

**Bond dissociation enthalpy**

substituent: molecule; product; bond dissociation enthalpy (kcal/mol)
- vinyl: C=CCC(C)CF; C=C[CH]C(C)CF + [H]; 85.5
- ethynyl: C#CCC(C)CF; C#C[CH]C(C)CF + [H]; 89.9
- dimethylamino: CC(CF)CN(C)C; CC([CH]N(C)C)CF + [H]; 92.0
- cyano: CC(CF)CC#N; CC([CH]C#N)CF + [H]; 93.9
- carbamoyl: CC(CF)CC(N)=O; CC([CH]C(N)=O)CF + [H]; 95.3
- nitro: CC(CF)C[N+](=O)[O-]; CC([CH][N+](=O)[O-])CF + [H]; 97.7
- acetoxy: CC(=O)OCC(C)CF; CC(=O)O[CH]C(C)CF + [H]; 98.5
- hydroxymethyl: CC(CF)CCO; CC([CH]CO)CF + [H]; 98.7
- isopropyl: CC(C)CC(C)CF; CC(C)[CH]C(C)CF + [H]; 99.1
- fluoro: CC(CF)CF; CC([CH]F)CF + [H]; 100.3
- methylsulfonyl: CC(CF)CS(C)(=O)=O; CC([CH]S(C)(=O)=O)CF + [H]; 100.8
- trifluoromethyl: CC(CF)CC(F)(F)F; CC([CH]C(F)(F)F)CF + [H]; 102.3

**Exchange of bromine for amino with N**

substituent: molecule; product; reaction enthalpy (kcal/mol)
- hydroxymethyl: CC(Br)CCCO; CC(N)CCCO + Br; 4.5
- trifluoromethyl: CC(Br)CCC(F)(F)F; CC(N)CCC(F)(F)F + Br; 4.7
- chloro: CC(Br)CCCl; CC(N)CCCl + Br; 5.3
- methylthio: CSCCC(C)Br; CSCCC(C)N + Br; 5.6
- chloromethyl: CC(Br)CCCCl; CC(N)CCCCl + Br; 5.8
- mercapto: CC(Br)CCS; CC(N)CCS + Br; 5.8
- carbamoyl: CC(Br)CCC(N)=O; CC(N)CCC(N)=O + Br; 5.8
- H: CCC(C)Br; CCC(C)N + Br; 5.8
- amino: CC(Br)CCN; CC(N)CCN + Br; 5.9
- vinyl: C=CCCC(C)Br; C=CCCC(C)N + Br; 6.0
- methoxy: COCCC(C)Br; COCCC(C)N + Br; 6.1
- benzyl: CC(Br)CCCc1ccccc1; CC(N)CCCc1ccccc1 + Br; 6.1

**Proton affinity**

substituent: molecule; product; proton affinity (kcal/mol)
- trifluoromethoxy: CN(C)C(=O)COC(F)(F)F; CN(C)C(=[OH+])COC(F)(F)F; 208.0
- nitro: CN(C)C(=O)C[N+](=O)[O-]; CN(C)C(=[OH+])C[N+](=O)[O-]; 209.6
- methylsulfonyl: CN(C)C(=O)CS(C)(=O)=O; CN(C)C(=[OH+])CS(C)(=O)=O; 215.1
- 4-nitrophenyl: CN(C)C(=O)Cc1ccc([N+](=O)[O-])cc1; CN(C)C(=[OH+])Cc1ccc([N+](=O)[O-])cc1; 216.5
- hydroxy: CN(C)C(=O)CO; CN(C)C(=[OH+])CO; 217.6
- mercapto: CN(C)C(=O)CS; CN(C)C(=[OH+])CS; 219.5
- silyl: CN(C)C(=O)C[SiH3]; CN(C)C(=[OH+])C[SiH3]; 219.8
- formyl: CN(C)C(=O)CC=O; CN(C)C(=[OH+])CC=O; 220.6
- isopropyl: CC(C)CC(=O)N(C)C; CC(C)CC(=[OH+])N(C)C; 221.5
- allyl: C=CCCC(=O)N(C)C; C=CCCC(=[OH+])N(C)C; 224.3
- phenyl: CN(C)C(=O)Cc1ccccc1; CN(C)C(=[OH+])Cc1ccccc1; 224.5
- acetamido: CC(=O)NCC(=O)N(C)C; CC(=O)NCC(=[OH+])N(C)C; 225.1